# Conformers (calculated, isolated molecules, atoms numbered as in the SMILES, hydrogens last, ±0.4 kJ/mol)

## COC(=O)c1ccc(C2CCC2)o1

conformer: shape | ΔE (kJ/mol)
1: C1-O2-C3-O4 0°; O2-C3-C5-C6 0°; C7-C8-C9-C10 128° | 0.00
2: C1-O2-C3-O4 0°; O2-C3-C5-C6 -180°; C7-C8-C9-C10 127° | 0.12
3: C1-O2-C3-O4 0°; O2-C3-C5-C6 0°; C7-C8-C9-C10 2° | 3.28

## C[Si](C)(C)C/N=C\C=O

1: C1-Si2-C5-N6 -54°; Si2-C5-N6-C7 -97°; N6-C7-C8-O9 178° | 0.00
2: C1-Si2-C5-N6 -60°; Si2-C5-N6-C7 179°; N6-C7-C8-O9 179° | 15.07

## CSc1cccc(S(=O)(=O)NCNC(C)=O)c1

1: C1-S2-C3-C4 172°; C6-C7-S8-O9 128°; C7-S8-N11-C12 68°; S8-N11-C12-N13 -72°; N11-C12-N13-C14 -58° | 0.00
2: C1-S2-C3-C4 179°; C6-C7-S8-O9 -36°; C7-S8-N11-C12 95°; S8-N11-C12-N13 73°; N11-C12-N13-C14 68° | 13.33
3: C1-S2-C3-C4 -179°; C6-C7-S8-O9 175°; C7-S8-N11-C12 -89°; S8-N11-C12-N13 -72°; N11-C12-N13-C14 -67° | 13.37
4: C1-S2-C3-C4 176°; C6-C7-S8-O9 -25°; C7-S8-N11-C12 62°; S8-N11-C12-N13 78°; N11-C12-N13-C14 -110° | 14.03

## C#CCC(=O)NCCO

1: C2-C3-C4-O5 -180°; C3-C4-N6-C7 175°; C4-N6-C7-C8 65°; N6-C7-C8-O9 -85°; C7-C8-O9-H18 45°; hydrogen bond O9-H···O5 1.86 Å | 0.00
2: C2-C3-C4-O5 -178°; C3-C4-N6-C7 -179°; C4-N6-C7-C8 124°; N6-C7-C8-O9 61°; C7-C8-O9-H18 -173° | 5.07
3: C2-C3-C4-O5 173°; C3-C4-N6-C7 176°; C4-N6-C7-C8 -93°; N6-C7-C8-O9 -64°; C7-C8-O9-H18 170° | 5.16